Proton affinities, calculated (isolated molecules, 298.15 K, from a machine-learned potential, ±0.5 kcal/mol)

CC(=O)COc1c(O)c[nH]c1Cl:

ion formed: atom, proton affinity (kcal/mol)
CC(=[OH+])COc1c(O)c[nH]c1Cl: O, 207.6
CC(=O)C[OH+]c1c(O)c[nH]c1Cl: O, 198.0

CC(=O)COc1ccnnc1:

CC(=O)COc1cc[nH+]nc1: N, 228.9
CC(=O)COc1ccn[nH+]c1: N, 225.1